Computed bond dissociation enthalpies of CN(C)c1ccc(C(N)=O)cc1 (isolated molecules, 298.15 K, ±0.5 kcal/mol):

bond: radicals formed | bond dissociation enthalpy (kcal/mol)
C-N: methyl radical, [CH3] + C[N]c1ccc(C(N)=O)cc1 | 70.8
C-N: C[N]C + NC(=O)c1cc[c]cc1 | 96.0
C-C: CN(C)c1cc[c]cc1 + N[C]=O | 103.0
C-N: CN(C)c1ccc([C]=O)cc1 + amino radical, [NH2] | 96.7
C-H: [CH2]N(C)c1ccc(C(N)=O)cc1 + hydrogen atom, [H] | 90.2
C-H: CN(C)c1[c]cc(C(N)=O)cc1 + hydrogen atom, [H] | 111.3
C-H: CN(C)c1c[c]c(C(N)=O)cc1 + hydrogen atom, [H] | 110.3
N-H: CN(C)c1ccc(C([NH])=O)cc1 + hydrogen atom, [H] | 109.3